Geometry, calculated (isolated molecules, Å, at the energy minimum)

22
C7H10F3NS
C 1.79 1.45 0.78
S 0.04 2.09 0.95
N 2.07 0.56 -0.31
C -1.89 -0.27 1.07
H 1.59 -1.20 -1.31
C 1.29 -0.68 -0.40
H -1.92 -1.90 -0.52
H 2.02 1.05 -1.18
F 0.05 1.10 -2.16
H 0.09 -0.10 1.72
F -0.71 -0.87 -2.55
C -0.21 -0.42 -0.32
C -1.28 -1.43 0.22
H 1.56 -1.32 0.45
H 2.01 0.95 1.72
F -1.96 0.60 -1.60
H -2.68 0.25 0.53
H -2.23 -0.51 2.07
H 2.42 2.33 0.69
C -0.51 0.39 0.95
C -0.71 0.13 -1.64
H -0.82 -2.19 0.84
SMILES: FC(F)(F)[C@]12CC[C@@H]1SCNC2

49
C16H25F3N2O3
C 3.00 -0.77 0.06
F -3.22 -0.81 1.82
H -3.17 1.96 -1.93
H 3.22 0.27 0.29
H -0.69 -1.37 -1.92
C 2.21 -1.42 1.19
C 1.28 0.24 -1.54
H 2.82 -1.46 2.09
C -0.08 1.74 -0.31
N 1.03 -2.26 -2.80
H 3.05 -0.70 -2.08
H -0.58 -1.32 -3.71
H -1.33 2.66 3.88
H -2.39 0.46 -1.52
H 3.97 -1.28 -0.02
H 0.54 0.82 2.41
H -3.30 2.65 0.42
C 2.30 -0.87 -1.30
C -1.11 2.17 -1.37
H 2.67 -3.45 0.66
O 0.42 0.42 -0.45
C -2.05 -0.39 1.31
O 0.57 0.02 -2.74
C -0.75 1.90 1.03
C 1.77 -2.28 -1.56
H -1.22 3.26 -1.26
C 1.77 -2.82 0.80
C -0.02 -1.27 -2.78
C -2.07 1.15 1.24
C -2.47 1.50 -1.23
H 0.65 -3.18 -3.01
H 1.31 -0.84 1.40
F -1.09 -0.87 2.12
H -4.00 1.04 0.26
H -0.71 1.99 -2.37
H 0.77 2.43 -0.36
C -1.22 1.73 3.34
O -2.43 1.57 2.55
F -1.91 -1.00 0.14
H 1.16 -3.26 1.58
C -3.07 1.61 0.19
C -0.03 1.74 2.36
H 0.64 2.58 2.56
H 0.60 -3.66 -0.64
N 0.98 -2.74 -0.42
H 2.65 -2.93 -1.71
H 1.82 1.18 -1.72
H -1.11 2.94 1.02
H -1.16 0.91 4.05
SMILES: FC(F)(F)[C@]12CCC[C@H](O[C@@H]3OCN[C@@H]4NCCC[C@@H]43)[C@@H]1CCO2